Vibrations of OCCC/C(O)=C/c1ccccc1, C11H14O2 (computed, isolated molecules, harmonic):

Vibrational wavenumbers, cm⁻¹: 28, 50, 92, 104, 178, 185, 219, 270, 321, 340, 354, 368, 412, 486, 502, 554, 623, 627, 662, 703, 711, 767, 795, 834, 839, 859, 865, 916, 930, 970, 988, 1003, 1016, 1046, 1053, 1088, 1106, 1113, 1170, 1171, 1196, 1205, 1235, 1249, 1266, 1325, 1326, 1361, 1368, 1390, 1414, 1422, 1456, 1484, 1486, 1496, 1532, 1532, 1622, 1649, 1741, 3032, 3046, 3049, 3080, 3098, 3112, 3167, 3173, 3179, 3189, 3204, 3246, 3660, 3852
Zero-point energy: 605.1 kJ/mol
Entropy at 298.15 K (vibrations below 60 cm^-1 counted as 60): 456.4 J/(mol K)
Rotational constants (GHz): 2.104, 0.354, 0.323